Bond lengths and angles, calculated (isolated molecules, atoms numbered as in the SMILES, hydrogens last)

CC(C)[C@H]1C=C[C@@H](c2ccc(C#N)cc2)C=C1:

bond: length (Å)
C1-C2: 1.524
C2-C3: 1.523
C2-C4: 1.546
C4-C5: 1.499
C5=C6: 1.333
C6-C7: 1.503
C7-C8: 1.517
C8:C9: 1.393
C9:C10: 1.389
C10:C11: 1.394
C11-C12: 1.434
C12#N13: 1.158
C11:C14: 1.398
C14:C15: 1.385
C7-C16: 1.504
C16=C17: 1.333
C17-C4: 1.499
C15:C8: 1.397
C1-H18: 1.090
C1-H19: 1.090
C1-H20: 1.091
C2-H21: 1.095
C3-H22: 1.090
C3-H23: 1.092
C3-H24: 1.090
C4-H25: 1.098
C5-H26: 1.083
C6-H27: 1.084
C7-H28: 1.096
C9-H29: 1.082
C10-H30: 1.080
C14-H31: 1.080
C15-H32: 1.082
C16-H33: 1.084
C17-H34: 1.085

angle: value (degrees)
C1-C2-C3: 110.8
C1-C2-C4: 111.7
C3-C2-C4: 112.2
C2-C4-C5: 113.0
C2-C4-C17: 111.0
C5-C4-C17: 111.5
C4-C5-C6: 124.3
C5-C6-C7: 124.1
C6-C7-C8: 111.0
C6-C7-C16: 111.7
C8-C7-C16: 110.7
C7-C8-C9: 121.0
C7-C8-C15: 120.0
C9-C8-C15: 119.0

CC(C)[C@H]1C=C[C@H](c2ccc(C#N)cc2)C=C1:

bond: length (Å)
C1-C2: 1.524
C2-C3: 1.523
C2-C4: 1.549
C4-C5: 1.499
C5=C6: 1.333
C6-C7: 1.503
C7-C8: 1.517
C8:C9: 1.396
C9:C10: 1.385
C10:C11: 1.398
C11-C12: 1.434
C12#N13: 1.158
C11:C14: 1.394
C14:C15: 1.389
C7-C16: 1.503
C16=C17: 1.333
C17-C4: 1.498
C15:C8: 1.392
C1-H18: 1.090
C1-H19: 1.090
C1-H20: 1.091
C2-H21: 1.095
C3-H22: 1.089
C3-H23: 1.091
C3-H24: 1.090
C4-H25: 1.098
C5-H26: 1.083
C6-H27: 1.084
C7-H28: 1.096
C9-H29: 1.082
C10-H30: 1.080
C14-H31: 1.080
C15-H32: 1.082
C16-H33: 1.084
C17-H34: 1.085

angle: value (degrees)
C1-C2-C3: 110.8
C1-C2-C4: 111.6
C3-C2-C4: 112.0
C2-C4-C5: 112.5
C2-C4-C17: 110.7
C5-C4-C17: 111.5
C4-C5-C6: 124.2
C5-C6-C7: 124.0
C6-C7-C8: 110.5
C6-C7-C16: 111.8
C8-C7-C16: 110.5
C7-C8-C9: 119.8
C7-C8-C15: 121.2
C9-C8-C15: 119.0

COC(=O)CCBr:

bond: length (Å)
C1-O2: 1.433
O2-C3: 1.339
C3=O4: 1.205
C3-C5: 1.507
C5-C6: 1.511
C6-Br7: 1.943
C1-H8: 1.086
C1-H9: 1.087
C1-H10: 1.083
C5-H11: 1.090
C5-H12: 1.090
C6-H13: 1.084
C6-H14: 1.084

angle: value (degrees)
C1-O2-C3: 114.5
O2-C3-O4: 123.8
O2-C3-C5: 111.1
O4-C3-C5: 125.0
C3-C5-C6: 110.8
C5-C6-Br7: 109.9

C=C[C@@H]1CC[C@H](C(=O)O)C1:

bond: length (Å)
C1=C2: 1.332
C2-C3: 1.492
C3-C4: 1.531
C4-C5: 1.524
C5-C6: 1.555
C6-C7: 1.505
C7=O8: 1.204
C7-O9: 1.351
C6-C10: 1.540
C10-C3: 1.538
C1-H11: 1.080
C1-H12: 1.083
C2-H13: 1.086
C3-H14: 1.094
C4-H15: 1.089
C4-H16: 1.093
C5-H17: 1.089
C5-H18: 1.090
C6-H19: 1.087
O9-H20: 0.965
C10-H21: 1.088
C10-H22: 1.090

angle: value (degrees)
C1-C2-C3: 124.7
C2-C3-C4: 114.4
C2-C3-C10: 113.2
C4-C3-C10: 102.3
C3-C4-C5: 102.9
C4-C5-C6: 104.1
C5-C6-C7: 108.7
C5-C6-C10: 105.4
C7-C6-C10: 112.3
C6-C7-O8: 126.3
C6-C7-O9: 111.5
O8-C7-O9: 122.0
C6-C10-C3: 106.2